Conformers of NNC#C[C@H]1NO[C@H]2NC[C@@H](F)CN[C@@H]12 (calculated, gas phase, atoms numbered as in the SMILES, hydrogens last, ±0.1 kcal/mol)

{"conformer": "1", "shape": "H16-N1-N2-C3 -82°", "relative_energy_kcal_per_mol": 0.00}
{"conformer": "2", "shape": "H16-N1-N2-C3 -36°", "relative_energy_kcal_per_mol": 0.18}
{"conformer": "3", "shape": "H16-N1-N2-C3 -33°", "relative_energy_kcal_per_mol": 2.49}
{"conformer": "4", "shape": "H16-N1-N2-C3 150°", "relative_energy_kcal_per_mol": 4.19}
{"conformer": "5", "shape": "H16-N1-N2-C3 83°", "relative_energy_kcal_per_mol": 5.72}